Binding of pairs of molecules (calculated, gas phase, best geometry found, against the relaxed molecules far apart, ±0.4 kJ/mol):

{"pair": "COC[C@@H]1CN1 with CS (methanethiol)", "energy_gained_on_contact_kj_per_mol": 17.1, "closest_contact": "H···H 2.49 Å"}
{"pair": "NCC#CS with CN (methylamine)", "energy_gained_on_contact_kj_per_mol": 26.5, "closest_contact": "H···N 2.22 Å"}
{"pair": "O=[N+]([O-])CCBr with CNC(C)=O (N-methylacetamide)", "energy_gained_on_contact_kj_per_mol": 39.4, "closest_contact": "H···O 2.40 Å"}
{"pair": "C[C@@H](Br)CO with CN(C)C (trimethylamine)", "energy_gained_on_contact_kj_per_mol": 21.7, "closest_contact": "H···H 2.43 Å"}
{"pair": "[SiH3]CO[SiH3] with COC (dimethyl ether)", "energy_gained_on_contact_kj_per_mol": 18.0, "closest_contact": "H···H 2.55 Å"}
{"pair": "O[C@@H]([SiH3])/C=C/Br with O (water)", "energy_gained_on_contact_kj_per_mol": 30.2, "closest_contact": "H···O 1.94 Å"}
{"pair": "CO[SiH2]C(F)F with O (water)", "energy_gained_on_contact_kj_per_mol": 24.1, "closest_contact": "O···H 2.01 Å"}
{"pair": "OCC[C@@H](O)S with O (water)", "energy_gained_on_contact_kj_per_mol": 39.3, "closest_contact": "O···H 1.95 Å"}
{"pair": "c1cc[nH+]cc1 (pyridinium) with CCl (chloromethane)", "energy_gained_on_contact_kj_per_mol": 44.2, "closest_contact": "H···Cl 2.19 Å"}
{"pair": "CC(Br)=C=O with CC#N (acetonitrile)", "energy_gained_on_contact_kj_per_mol": 19.7, "closest_contact": "H···N 2.49 Å"}
{"pair": "CC(=O)[O-] (acetate) with C=C (ethylene)", "energy_gained_on_contact_kj_per_mol": 29.8, "closest_contact": "O···H 2.28 Å"}
{"pair": "C=CC(=O)O (acrylic acid) with Fc1ccccc1 (fluorobenzene)", "energy_gained_on_contact_kj_per_mol": 18.6, "closest_contact": "H···C 2.36 Å"}